**Isomers of C6H11ClO (computed, gas phase, 298.15 K, machine-learned potential, ±0.8 kJ/mol)**

| isomer | ΔH relative to the lowest isomer listed (kJ/mol) |
| --- | --- |
| C[C@@H]1CCC[C@@H](Cl)O1 | 0 |
| C[C@@H]1CCC[C@H](Cl)O1 | 11 |